# Computed geometry and vibrations of N#C[C@@H](Cl)CCCO, C5H8ClNO (gas phase, Å, at the energy minimum)

Vibrational wavenumbers, cm⁻¹: 55, 101, 126, 168, 211, 248, 305, 347, 353, 491, 502, 556, 732, 842, 863, 936, 937, 999, 1078, 1109, 1124, 1171, 1224, 1280, 1287, 1364, 1384, 1392, 1402, 1426, 1485, 1494, 1519, 2292, 3029, 3036, 3055, 3080, 3093, 3107, 3148, 3830
Zero-point energy: 336 kJ/mol
Entropy at 298.15 K (vibrations below 60 cm^-1 counted as 60): 393.3 J/(mol K)
Rotational constants (GHz): 2.417, 1.082, 0.913

16
N#C[C@@H](Cl)CCCO
H -0.3242 1.3590 -0.7979
H -2.2546 0.0638 0.1564
N -0.9835 -0.9310 -2.6164
H -1.3939 1.7824 1.4355
O -1.7207 -0.1978 0.9102
C 1.1881 -0.0067 -0.0843
C -0.2913 -1.1370 -1.7133
H 1.9179 0.2892 -0.8378
H -0.0509 -1.7599 0.2476
H 1.7365 -0.2152 0.8353
H 0.7578 2.0222 0.4079
C 0.5576 -1.3227 -0.5367
C -0.8338 0.8679 1.2266
C 0.1919 1.1284 0.1378
H -0.3373 0.5673 2.1494
Cl 1.8404 -2.5098 -0.9203